Bond dissociation enthalpy by substituent, calculated (gas phase, 298.15 K, from a machine-learned potential, ±1.9 kJ/mol):

| substituent | molecule | product | bond dissociation enthalpy (kJ/mol) |
| --- | --- | --- | --- |
| phenyl | CSCC(O)Cc1ccccc1 | CSCC(O)[CH]c1ccccc1 + [H] | 374.3 |
| dimethylamino | CSCC(O)CN(C)C | CSCC(O)[CH]N(C)C + [H] | 389.3 |
| amino | CSCC(O)CN | CSCC(O)[CH]N + [H] | 390.4 |
| acetamido | CSCC(O)CNC(C)=O | CSCC(O)[CH]NC(C)=O + [H] | 390.5 |
| cyano | CSCC(O)CC#N | CSCC(O)[CH]C#N + [H] | 394.8 |
| mercapto | CSCC(O)CS | CSCC(O)[CH]S + [H] | 395.3 |
| hydroxy | CSCC(O)CO | CSCC(O)[CH]O + [H] | 398.6 |
| carbamoyl | CSCC(O)CC(N)=O | CSCC(O)[CH]C(N)=O + [H] | 407.7 |
| cyclopropyl | CSCC(O)CC1CC1 | CSCC(O)[CH]C1CC1 + [H] | 410.3 |
| phosphonooxy | CSCC(O)COP(=O)(O)O | CSCC(O)[CH]OP(=O)(O)O + [H] | 412.3 |
| nitro | CSCC(O)C[N+](=O)[O-] | CSCC(O)[CH][N+](=O)[O-] + [H] | 413.3 |
| tert-butyl | CSCC(O)CC(C)(C)C | CSCC(O)[CH]C(C)(C)C + [H] | 417.3 |
| hydroxymethyl | CSCC(O)CCO | CSCC(O)[CH]CO + [H] | 417.3 |
| bromo | CSCC(O)CBr | CSCC(O)[CH]Br + [H] | 417.4 |
| methyl | CCC(O)CSC | C[CH]C(O)CSC + [H] | 418.3 |
| fluoro | CSCC(O)CF | CSCC(O)[CH]F + [H] | 421.0 |
| dimethoxyphosphoryloxy | COP(=O)(OC)OCC(O)CSC | COP(=O)(OC)O[CH]C(O)CSC + [H] | 421.7 |
| isopropyl | CSCC(O)CC(C)C | CSCC(O)[CH]C(C)C + [H] | 422.2 |
| benzyl | CSCC(O)CCc1ccccc1 | CSCC(O)[CH]Cc1ccccc1 + [H] | 423.8 |
| trifluoromethyl | CSCC(O)CC(F)(F)F | CSCC(O)[CH]C(F)(F)F + [H] | 428.4 |

| substituent | molecule | product | bond dissociation enthalpy (kJ/mol) |
| --- | --- | --- | --- |
| vinyl | C=CC(O)COC | C=C[CH]O + [CH2]OC | 288.9 |
| 2-furyl | COCC(O)c1ccco1 | [CH2]OC + O[CH]c1ccco1 | 294.6 |
| 4-nitrophenyl | COCC(O)c1ccc([N+](=O)[O-])cc1 | [CH2]OC + O=[N+]([O-])c1ccc([CH]O)cc1 | 300.6 |
| propynyl | CC#CC(O)COC | CC#C[CH]O + [CH2]OC | 303.9 |
| trimethylsilyl | COCC(O)[Si](C)(C)C | [CH2]OC + C[Si](C)(C)[CH]O | 333.5 |
| mercapto | COCC(O)S | [CH2]OC + O[CH]S | 340.3 |
| aminomethyl | COCC(O)CN | [CH2]OC + NC[CH]O | 345.2 |
| H | COCCO | [CH2]OC + [CH2]O | 355.8 |
| methyl | COCC(C)O | [CH2]OC + C[CH]O | 356.4 |
| propargyl | C#CCC(O)COC | C#CC[CH]O + [CH2]OC | 357.0 |
| cyanomethyl | COCC(O)CC#N | [CH2]OC + N#CC[CH]O | 361.8 |

| substituent | molecule | product | bond dissociation enthalpy (kJ/mol) |
| --- | --- | --- | --- |
| tert-butyl | CC(C)(C)N(S)C(=O)O | CC(C)(C)N(S)[C]=O + [OH] | 425.4 |
| 4-nitrophenyl | O=C(O)N(S)c1ccc([N+](=O)[O-])cc1 | O=[C]N(S)c1ccc([N+](=O)[O-])cc1 + [OH] | 439.8 |
| H | O=C(O)NS | O=[C]NS + [OH] | 447.1 |
| acetyl | CC(=O)N(S)C(=O)O | CC(=O)N(S)[C]=O + [OH] | 450.6 |
| propargyl | C#CCN(S)C(=O)O | C#CCN(S)[C]=O + [OH] | 452.5 |
| hydroxy | O=C(O)N(O)S | O=[C]N(O)S + [OH] | 453.9 |